# Bond lengths and angles of O=C(O)C/C=C/C=C/C=C/c1ccncc1, calculated (isolated molecules, atoms numbered as in the SMILES, hydrogens last)

{"bond": "O1=C2", "length_angstrom": 1.201}
{"bond": "C2-O3", "length_angstrom": 1.349}
{"bond": "C2-C4", "length_angstrom": 1.507}
{"bond": "C4-C5", "length_angstrom": 1.492}
{"bond": "C5=C6", "length_angstrom": 1.340}
{"bond": "C6-C7", "length_angstrom": 1.446}
{"bond": "C7=C8", "length_angstrom": 1.349}
{"bond": "C8-C9", "length_angstrom": 1.442}
{"bond": "C9=C10", "length_angstrom": 1.347}
{"bond": "C10-C11", "length_angstrom": 1.461}
{"bond": "C11:C12", "length_angstrom": 1.399}
{"bond": "C12:C13", "length_angstrom": 1.386}
{"bond": "C13:N14", "length_angstrom": 1.338}
{"bond": "N14:C15", "length_angstrom": 1.334}
{"bond": "C15:C16", "length_angstrom": 1.389}
{"bond": "C16:C11", "length_angstrom": 1.396}

{"angle": "O1-C2-O3", "value_degrees": 122.8}
{"angle": "O1-C2-C4", "value_degrees": 126.0}
{"angle": "O3-C2-C4", "value_degrees": 111.1}
{"angle": "C2-C4-C5", "value_degrees": 112.7}
{"angle": "C4-C5-C6", "value_degrees": 123.5}
{"angle": "C5-C6-C7", "value_degrees": 123.6}
{"angle": "C6-C7-C8", "value_degrees": 123.6}
{"angle": "C7-C8-C9", "value_degrees": 123.6}
{"angle": "C8-C9-C10", "value_degrees": 123.2}
{"angle": "C9-C10-C11", "value_degrees": 126.1}
{"angle": "C10-C11-C12", "value_degrees": 123.8}
{"angle": "C10-C11-C16", "value_degrees": 119.7}
{"angle": "C12-C11-C16", "value_degrees": 116.5}
{"angle": "C11-C12-C13", "value_degrees": 119.4}